Isomers of C12H13FO3 (computed, isolated molecules, 298.15 K, from a machine-learned potential, ±0.3 kcal/mol)

| isomer | relative enthalpy (kcal/mol) |
| --- | --- |
| COc1ccc([C@@H]2C(=O)OC[C@H]2CF)cc1 | 0.0 |
| COc1ccc([C@@H]2C(=O)OC[C@@H]2CF)cc1 | 0.9 |